Conformers (computed, isolated molecules, atoms numbered as in the SMILES, hydrogens last, ±0.4 kJ/mol)

**N=C(CF)c1cccs1**

conformer: shape, relative energy (kJ/mol)
1: N1-C2-C3-F4 127°; N1-C2-C5-C6 179°, 0.00
2: N1-C2-C3-F4 -129°; N1-C2-C5-C6 21°, 5.01
3: N1-C2-C3-F4 -1°; N1-C2-C5-C6 180°, 9.90
4: N1-C2-C3-F4 7°; N1-C2-C5-C6 27°, 11.92

**N=C(CN)C(F)(F)F**

1: N1-C2-C3-N4 -1°; C2-C3-N4-H12 58°; N1-C2-C5-F6 -121°, 0.00
2: N1-C2-C3-N4 -9°; C2-C3-N4-H12 152°; N1-C2-C5-F6 -130°; hydrogen bond N1-H···N4 2.23 Å, 0.22
3: N1-C2-C3-N4 -17°; C2-C3-N4-H12 154°; N1-C2-C5-F6 -7°, 4.47
4: N1-C2-C3-N4 0°; C2-C3-N4-H12 61°; N1-C2-C5-F6 0°, 5.23

**N=C(CN)C1CCC1**

1: N1-C2-C3-N4 9°; C2-C3-N4-H12 -160°; N1-C2-C5-C6 -102°; hydrogen bond N1-H···N4 2.22 Å, 0.00
2: N1-C2-C3-N4 -8°; C2-C3-N4-H12 -81°; N1-C2-C5-C6 -109°; hydrogen bond N1-H···N4 2.22 Å, 0.15
3: N1-C2-C3-N4 -3°; C2-C3-N4-H12 -61°; N1-C2-C5-C6 116°, 0.46
4: N1-C2-C3-N4 -11°; C2-C3-N4-H12 161°; N1-C2-C5-C6 -4°; hydrogen bond N1-H···N4 2.22 Å, 1.30
5: N1-C2-C3-N4 -6°; C2-C3-N4-H12 159°; N1-C2-C5-C6 -59°; hydrogen bond N1-H···N4 2.22 Å, 2.72

**N=C(CN)CCl**

1: N1-C2-C3-N4 1°; C2-C3-N4-H10 56°; N1-C2-C5-Cl6 1°, 0.00
2: N1-C2-C3-N4 11°; C2-C3-N4-H10 83°; N1-C2-C5-Cl6 -114°; hydrogen bond N1-H···N4 2.22 Å, 0.28
3: N1-C2-C3-N4 -114°; C2-C3-N4-H10 -171°; N1-C2-C5-Cl6 5°, 2.13
4: N1-C2-C3-N4 1°; C2-C3-N4-H10 -58°; N1-C2-C5-Cl6 -118°, 3.67
5: N1-C2-C3-N4 -7°; C2-C3-N4-H10 45°; N1-C2-C5-Cl6 111°, 7.05

**N=C(CN)CO**

1: N1-C2-C3-N4 11°; C2-C3-N4-H10 82°; N1-C2-C5-O6 3°; C2-C5-O6-H14 -3°; hydrogen bond N1-H···N4 2.26 Å; hydrogen bond O6-H···N1 2.00 Å, 0.00
2: N1-C2-C3-N4 -2°; C2-C3-N4-H10 -60°; N1-C2-C5-O6 -1°; C2-C5-O6-H14 1°; hydrogen bond O6-H···N1 2.00 Å, 3.26
3: N1-C2-C3-N4 -5°; C2-C3-N4-H10 -61°; N1-C2-C5-O6 -6°; C2-C5-O6-H14 -75°; hydrogen bond N1-H···O6 2.26 Å, 12.66
4: N1-C2-C3-N4 0°; C2-C3-N4-H10 -56°; N1-C2-C5-O6 0°; C2-C5-O6-H14 179°; hydrogen bond N1-H···O6 2.15 Å, 13.18

**N=C(CN)c1ccc([N+](=O)[O-])cc1**

1: N1-C2-C3-N4 7°; C2-C3-N4-H17 84°; N1-C2-C5-C6 169°; C7-C8-N9-O10 -1°; hydrogen bond N1-H···N4 2.17 Å, 0.00
2: N1-C2-C3-N4 0°; C2-C3-N4-H17 -61°; N1-C2-C5-C6 179°; C7-C8-N9-O10 0°, 3.58
3: N1-C2-C3-N4 -8°; C2-C3-N4-H17 49°; N1-C2-C5-C6 34°; C7-C8-N9-O10 0°, 9.49
4: N1-C2-C3-N4 -109°; C2-C3-N4-H17 -179°; N1-C2-C5-C6 169°; C7-C8-N9-O10 -1°, 10.15
5: N1-C2-C3-N4 -120°; C2-C3-N4-H17 -59°; N1-C2-C5-C6 37°; C7-C8-N9-O10 -180°, 14.22